# Reaction enthalpies from bond strengths, computed (isolated molecules, 298.15 K, bond dissociation enthalpies in kcal/mol, from a machine-learned potential, ±0.5 kcal/mol)

C=Cc1cscc1F + O -> C=C(O)c1cscc1F + [H][H]
Broken: C-H in C=Cc1cscc1F 104.9, O-H in O 118.6
Formed: C-O in C=C(O)c1cscc1F 105.1, H-H in [H][H] 104.1
ΔH = 223.5 - 209.2 = 14.3 kcal/mol

CC(=O)Nc1ccsc1 + N -> CC(N)=O + Nc1ccsc1
Broken: C-N in CC(=O)Nc1ccsc1 82.3, N-H in N 107.2
Formed: C-N in CC(N)=O 98.0, N-H in Nc1ccsc1 88.1
ΔH = 189.5 - 186.1 = 3.4 kcal/mol

CC(=O)c1ccsc1 + N -> CC(N)=O + c1ccsc1
Broken: C-C in CC(=O)c1ccsc1 101.3, N-H in N 107.2
Formed: C-N in CC(N)=O 98.0, C-H in c1ccsc1 115.5
ΔH = 208.5 - 213.5 = -5.0 kcal/mol

CC(=O)c1cscc1N + Br -> CBr + Nc1cscc1C=O
Broken: C-C in CC(=O)c1cscc1N 85.9, Br-H in Br 87.2
Formed: C-Br in CBr 70.2, C-H in Nc1cscc1C=O 91.3
ΔH = 173.1 - 161.5 = 11.6 kcal/mol

CC(C)c1cscc1N + S -> CC(C)c1cscc1S + N
Broken: C-N in CC(C)c1cscc1N 103.7, S-H in S 90.9
Formed: C-S in CC(C)c1cscc1S 90.0, N-H in N 107.2
ΔH = 194.6 - 197.2 = -2.6 kcal/mol